Conformers of C=CC#CCc1ccc(F)cc1 (calculated, gas phase, atoms numbered as in the SMILES, hydrogens last, from a machine-learned potential, ±0.4 kJ/mol):

conformer: shape, ΔE (kJ/mol)
1: C4-C5-C6-C7 -90°, 0.0
2: C4-C5-C6-C7 -90°, 0.2
3: C4-C5-C6-C7 -90°, 0.3